Tautomeric equilibria, computed (isolated molecules, 298.15 K, from a machine-learned potential, ±0.6 kcal/mol):

| tautomer A | tautomer B | ΔH (A to B) (kcal/mol) | ΔG (A to B) (kcal/mol) | B at equilibrium (%) |
| --- | --- | --- | --- | --- |
| NCC(O)=Nc1cccc(C2CC2)c1 | NCC(=O)Nc1cccc(C2CC2)c1 | -13.8 | -13.2 | >99 |
| N=CC(O)Nc1cccc(C2CC2)c1 | NCC(=O)Nc1cccc(C2CC2)c1 | -24.9 | -25.0 | >99 |
| NC=C(O)Nc1cccc(C2CC2)c1 | NCC(=O)Nc1cccc(C2CC2)c1 | -23.7 | -23.4 | >99 |
| NC=C(O)Nc1cccc(CO)c1 | NCC(=O)Nc1cccc(CO)c1 | -24.2 | -23.8 | >99 |
| NCC(O)=Nc1cccc(CO)c1 | NCC(=O)Nc1cccc(CO)c1 | -13.4 | -13.5 | >99 |
| N=CC(O)Nc1cccc(CO)c1 | NCC(=O)Nc1cccc(CO)c1 | -22.1 | -22.3 | >99 |
| NCC(O)=Nc1cccc(Cc2ccccc2)c1 | NCC(=O)Nc1cccc(Cc2ccccc2)c1 | -12.9 | -13.4 | >99 |
| NC=C(O)Nc1cccc(Cc2ccccc2)c1 | NCC(=O)Nc1cccc(Cc2ccccc2)c1 | -23.9 | -23.5 | >99 |
| N=CC(O)Nc1cccc(Cc2ccccc2)c1 | NCC(=O)Nc1cccc(Cc2ccccc2)c1 | -22.5 | -22.4 | >99 |
| NCC(O)=Nc1cccc(Cl)c1 | NCC(=O)Nc1cccc(Cl)c1 | -13.0 | -12.9 | >99 |
| N=CC(O)Nc1cccc(Cl)c1 | NCC(=O)Nc1cccc(Cl)c1 | -21.7 | -21.8 | >99 |
| NC=C(O)Nc1cccc(Cl)c1 | NCC(=O)Nc1cccc(Cl)c1 | -23.5 | -23.1 | >99 |